Bonds broken and formed (computed, isolated molecules, 298.15 K, bond dissociation enthalpies in kJ/mol, ±2 kJ/mol):

C=Cc1nc(N)c[nH]1 + chlorine, ClCl → C=Cc1nc(N)c(Cl)[nH]1 + hydrogen chloride, Cl
Broken: C-H in C=Cc1nc(N)c[nH]1 459, Cl-Cl in chlorine, ClCl 242
Formed: C-Cl in C=Cc1nc(N)c(Cl)[nH]1 382, H-Cl in hydrogen chloride, Cl 431
ΔH = 701 - 813 = -112 kJ/mol